## Computed proton affinities of O=C(O)C1C=CCC1 (gas phase, 298.15 K, machine-learned potential, ±0.5 kcal/mol)

| ion formed | atom | proton affinity (kcal/mol) |
| --- | --- | --- |
| OC(=[OH+])C1C=CCC1 | O | 198.0 |